Conformers, computed (isolated molecules, atoms numbered as in the SMILES, hydrogens last, ±0.1 kcal/mol)

**CN(C)CNS(=O)(=O)c1cccc(N(C)C)c1**

| conformer | shape | energy above the lowest (kcal/mol) |
| --- | --- | --- |
| 1 | C1-N2-C4-N5 -62°; N2-C4-N5-S6 -122°; C4-N5-S6-O7 47°; N5-S6-C9-C10 -82°; C12-C13-N14-C15 164° | 0.00 |
| 2 | C1-N2-C4-N5 -64°; N2-C4-N5-S6 121°; C4-N5-S6-O7 -47°; N5-S6-C9-C10 -93°; C12-C13-N14-C15 -164° | 0.08 |
| 3 | C1-N2-C4-N5 -65°; N2-C4-N5-S6 122°; C4-N5-S6-O7 21°; N5-S6-C9-C10 -72°; C12-C13-N14-C15 163° | 0.41 |
| 4 | C1-N2-C4-N5 -167°; N2-C4-N5-S6 -166°; C4-N5-S6-O7 55°; N5-S6-C9-C10 -82°; C12-C13-N14-C15 165° | 0.56 |

**COc1ccc(/C=C/C=C/C=C\Cl)cc1**

| conformer | shape | energy above the lowest (kcal/mol) |
| --- | --- | --- |
| 1 | C1-O2-C3-C4 -1°; C5-C6-C7-C8 179°; C7-C8-C9-C10 -180°; C9-C10-C11-C12 180° | 0.00 |
| 2 | C1-O2-C3-C4 -179°; C5-C6-C7-C8 178°; C7-C8-C9-C10 180°; C9-C10-C11-C12 180° | 0.17 |
| 3 | C1-O2-C3-C4 1°; C5-C6-C7-C8 171°; C7-C8-C9-C10 -23°; C9-C10-C11-C12 -180° | 3.30 |
| 4 | C1-O2-C3-C4 -1°; C5-C6-C7-C8 -4°; C7-C8-C9-C10 10°; C9-C10-C11-C12 179° | 3.66 |
| 5 | C1-O2-C3-C4 180°; C5-C6-C7-C8 -90°; C7-C8-C9-C10 -180°; C9-C10-C11-C12 -180° | 4.82 |

**COc1ccc(/C=C/C=C\C=C/Cl)cc1**

| conformer | shape | energy above the lowest (kcal/mol) |
| --- | --- | --- |
| 1 | C1-O2-C3-C4 -1°; C5-C6-C7-C8 177°; C7-C8-C9-C10 -180°; C9-C10-C11-C12 -179° | 0.00 |
| 2 | C1-O2-C3-C4 -2°; C5-C6-C7-C8 4°; C7-C8-C9-C10 180°; C9-C10-C11-C12 179° | 0.22 |
| 3 | C1-O2-C3-C4 2°; C5-C6-C7-C8 -168°; C7-C8-C9-C10 38°; C9-C10-C11-C12 -171° | 3.19 |
| 4 | C1-O2-C3-C4 -179°; C5-C6-C7-C8 -10°; C7-C8-C9-C10 -178°; C9-C10-C11-C12 54° | 3.65 |

**COc1ccc(/C=C/C=C\C=C\Cl)cc1**

| conformer | shape | energy above the lowest (kcal/mol) |
| --- | --- | --- |
| 1 | C1-O2-C3-C4 180°; C5-C6-C7-C8 -1°; C7-C8-C9-C10 180°; C9-C10-C11-C12 -180° | 0.00 |
| 2 | C1-O2-C3-C4 -179°; C5-C6-C7-C8 178°; C7-C8-C9-C10 -180°; C9-C10-C11-C12 180° | 0.17 |
| 3 | C1-O2-C3-C4 2°; C5-C6-C7-C8 -178°; C7-C8-C9-C10 -175°; C9-C10-C11-C12 41° | 2.95 |
| 4 | C1-O2-C3-C4 -180°; C5-C6-C7-C8 180°; C7-C8-C9-C10 176°; C9-C10-C11-C12 -42° | 3.10 |
| 5 | C1-O2-C3-C4 180°; C5-C6-C7-C8 -11°; C7-C8-C9-C10 -39°; C9-C10-C11-C12 173° | 3.30 |

**CCCO[C@H]1CC[C@H](NO)Nc2nnoc21**

| conformer | shape | energy above the lowest (kcal/mol) |
| --- | --- | --- |
| 1 | C1-C2-C3-O4 63°; C2-C3-O4-C5 -177°; C3-O4-C5-C6 173°; C7-C8-N9-O10 177°; C8-N9-O10-H31 -126° | 0.00 |
| 2 | C1-C2-C3-O4 -174°; C2-C3-O4-C5 -66°; C3-O4-C5-C6 -177°; C7-C8-N9-O10 165°; C8-N9-O10-H31 126° | 0.77 |
| 3 | C1-C2-C3-O4 64°; C2-C3-O4-C5 -173°; C3-O4-C5-C6 174°; C7-C8-N9-O10 46°; C8-N9-O10-H31 127° | 1.73 |
| 4 | C1-C2-C3-O4 64°; C2-C3-O4-C5 -174°; C3-O4-C5-C6 86°; C7-C8-N9-O10 177°; C8-N9-O10-H31 -126° | 1.75 |
| 5 | C1-C2-C3-O4 -62°; C2-C3-O4-C5 180°; C3-O4-C5-C6 85°; C7-C8-N9-O10 176°; C8-N9-O10-H31 -126° | 1.87 |

**CCCO[C@H]1CC[C@@H](NO)Nc2nnoc21**

| conformer | shape | energy above the lowest (kcal/mol) |
| --- | --- | --- |
| 1 | C1-C2-C3-O4 -65°; C2-C3-O4-C5 176°; C3-O4-C5-C6 172°; C7-C8-N9-O10 175°; C8-N9-O10-H31 122° | 0.00 |
| 2 | C1-C2-C3-O4 59°; C2-C3-O4-C5 80°; C3-O4-C5-C6 100°; C7-C8-N9-O10 176°; C8-N9-O10-H31 122° | 2.48 |
| 3 | C1-C2-C3-O4 177°; C2-C3-O4-C5 176°; C3-O4-C5-C6 151°; C7-C8-N9-O10 -178°; C8-N9-O10-H31 126° | 2.99 |
| 4 | C1-C2-C3-O4 -62°; C2-C3-O4-C5 -162°; C3-O4-C5-C6 -61°; C7-C8-N9-O10 -165°; C8-N9-O10-H31 -126° | 3.96 |
| 5 | C1-C2-C3-O4 -177°; C2-C3-O4-C5 -161°; C3-O4-C5-C6 -59°; C7-C8-N9-O10 -166°; C8-N9-O10-H31 -125° | 4.01 |